Conformers of O=C(C[C@H]1C[C@@H](/C=N/O)C1)N[C@@H]1NC[C@@H]2CCNC[C@@H]21, calculated (isolated molecules, atoms numbered as in the SMILES, hydrogens last, ±0.4 kJ/mol)

conformer: shape | relative energy (kJ/mol)
1: O1-C2-C3-C4 -79°; C2-C3-C4-C5 -171°; C5-C6-C7-N8 -2°; C7-N8-O9-H28 178°; O1-C2-N11-C12 -1°; C14 on C15 equatorial; C12 on C20 axial; hydrogen bond N11-H···N18 2.11 Å | 0.0
2: O1-C2-C3-C4 10°; C2-C3-C4-C5 70°; C5-C6-C7-N8 108°; C7-N8-O9-H28 -179°; O1-C2-N11-C12 173°; C14 on C15 equatorial; C12 on C20 axial; hydrogen bond N11-H···N18 2.09 Å | 18.0
3: O1-C2-C3-C4 21°; C2-C3-C4-C5 -60°; C5-C6-C7-N8 -129°; C7-N8-O9-H28 -180°; O1-C2-N11-C12 5° | 33.0
4: O1-C2-C3-C4 47°; C2-C3-C4-C5 71°; C5-C6-C7-N8 -5°; C7-N8-O9-H28 179°; O1-C2-N11-C12 -6° | 33.1
5: O1-C2-C3-C4 26°; C2-C3-C4-C5 71°; C5-C6-C7-N8 -129°; C7-N8-O9-H28 -180°; O1-C2-N11-C12 -7° | 33.5